**Proton affinities of CNC1CC(OC)(OC(=O)c2nnon2)CS1 (calculated, gas phase, 298.15 K, from a machine-learned potential, ±3 kJ/mol)**

ion formed: atom, proton affinity (kJ/mol)
- C[NH2+]C1CC(OC)(OC(=O)c2nnon2)CS1: N, 943.6
- CNC1CC(OC)(OC(=O)c2n[nH+]on2)CS1: N, 699.5